Conformers (computed, gas phase, atoms numbered as in the SMILES, hydrogens last, from a machine-learned potential, ±0.4 kJ/mol)

**COC(=O)[C@@]1(C)Cc2nscc2[C@H]([C@@H](O)OC)N1**

conformer,shape,relative energy (kJ/mol)
1,C1-O2-C3-O4 2°; O2-C3-C5-C6 -76°; C12-C13-C14-O15 -172°; C13-C14-O15-H30 46°; C13-C14-O16-C17 173°; hydrogen bond O15-H···N18 2.12 Å,0.00
2,C1-O2-C3-O4 0°; O2-C3-C5-C6 -87°; C12-C13-C14-O15 63°; C13-C14-O15-H30 -175°; C13-C14-O16-C17 -60°,1.98
3,C1-O2-C3-O4 0°; O2-C3-C5-C6 79°; C12-C13-C14-O15 175°; C13-C14-O15-H30 38°; C13-C14-O16-C17 175°; hydrogen bond O15-H···N18 2.23 Å,3.59
4,C1-O2-C3-O4 0°; O2-C3-C5-C6 78°; C12-C13-C14-O15 65°; C13-C14-O15-H30 -174°; C13-C14-O16-C17 -61°,6.17
5,C1-O2-C3-O4 0°; O2-C3-C5-C6 79°; C12-C13-C14-O15 64°; C13-C14-O15-H30 -153°; C13-C14-O16-C17 172°,7.06

**COC(=O)[C@@]1(C)Cc2nscc2[C@H]([C@H](O)OC)N1**

conformer,shape,relative energy (kJ/mol)
1,C1-O2-C3-O4 1°; O2-C3-C5-C6 -83°; C12-C13-C14-O15 -67°; C13-C14-O15-H30 -39°; C13-C14-O16-C17 -177°; hydrogen bond O15-H···N18 2.14 Å,0.00
2,C1-O2-C3-O4 0°; O2-C3-C5-C6 -87°; C12-C13-C14-O15 -176°; C13-C14-O15-H30 -64°; C13-C14-O16-C17 -169°,7.84
3,C1-O2-C3-O4 0°; O2-C3-C5-C6 -85°; C12-C13-C14-O15 -176°; C13-C14-O15-H30 169°; C13-C14-O16-C17 60°,15.06

**COC(=O)[C@@]1(/C=N/O)[C@@H](C(F)(F)F)CCN1[P@@](C)CS(N)(=O)=O**

conformer,shape,relative energy (kJ/mol)
1,C1-O2-C3-O4 4°; O2-C3-C5-C6 -35°; C3-C5-C6-N7 136°; C6-N7-O8-H28 177°; C5-C9-C10-F11 59°; hydrogen bond N21-H···O4 1.92 Å,0.00
2,C1-O2-C3-O4 4°; O2-C3-C5-C6 -32°; C3-C5-C6-N7 132°; C6-N7-O8-H28 178°; C5-C9-C10-F11 63°,6.51
3,C1-O2-C3-O4 0°; O2-C3-C5-C6 -58°; C3-C5-C6-N7 -16°; C6-N7-O8-H28 -180°; C5-C9-C10-F11 -169°,8.27
4,C1-O2-C3-O4 3°; O2-C3-C5-C6 -31°; C3-C5-C6-N7 132°; C6-N7-O8-H28 178°; C5-C9-C10-F11 -178°,11.09